Calculated reaction enthalpies from bond strengths (isolated molecules, 298.15 K, bond dissociation enthalpies in kJ/mol, from a machine-learned potential, ±1.9 kJ/mol):

SCC=CC1CO1 + Cl → SCC=CC1(Cl)CO1 + [H][H]; broken C-H in SCC=CC1CO1 386.8, Cl-H in Cl 431.1; formed C-Cl in SCC=CC1(Cl)CO1 324.1, H-H in [H][H] 435.4; ΔH 817.9 - 759.5 = 58.4 kJ/mol